## Conformers (calculated, isolated molecules, atoms numbered as in the SMILES, hydrogens last, machine-learned potential, ±0.4 kJ/mol)

### COc1ccc(-c2cccc(C[S@](C)=O)c2)cc1

{"conformer": "1", "shape": "C1-O2-C3-C4 179°; C5-C6-C7-C8 -37°; C10-C11-C12-S13 -109°; C11-C12-S13-C14 55°", "relative_energy_kj_per_mol": 0.0}
{"conformer": "2", "shape": "C1-O2-C3-C4 178°; C5-C6-C7-C8 143°; C10-C11-C12-S13 -109°; C11-C12-S13-C14 55°", "relative_energy_kj_per_mol": 0.7}
{"conformer": "3", "shape": "C1-O2-C3-C4 0°; C5-C6-C7-C8 -142°; C10-C11-C12-S13 -68°; C11-C12-S13-C14 -65°", "relative_energy_kj_per_mol": 3.5}
{"conformer": "4", "shape": "C1-O2-C3-C4 -1°; C5-C6-C7-C8 -144°; C10-C11-C12-S13 -108°; C11-C12-S13-C14 53°", "relative_energy_kj_per_mol": 3.8}
{"conformer": "5", "shape": "C1-O2-C3-C4 0°; C5-C6-C7-C8 -38°; C10-C11-C12-S13 108°; C11-C12-S13-C14 -66°", "relative_energy_kj_per_mol": 4.1}

### C#Cc1[nH]c([C@H](NC)n2nccn2)cc1[P@](C)[C@H](S)C(C)(C)C

{"conformer": "1", "shape": "N4-C5-C6-N7 165°; C5-C6-N7-C8 175°; C5-C6-N9-N10 89°; C14-C15-P16-C17 -131°; C15-P16-C18-S19 -52°", "relative_energy_kj_per_mol": 0.0}
{"conformer": "2", "shape": "N4-C5-C6-N7 -32°; C5-C6-N7-C8 -71°; C5-C6-N9-N10 44°; C14-C15-P16-C17 42°; C15-P16-C18-S19 -46°", "relative_energy_kj_per_mol": 5.3}
{"conformer": "3", "shape": "N4-C5-C6-N7 64°; C5-C6-N7-C8 166°; C5-C6-N9-N10 -126°; C14-C15-P16-C17 -129°; C15-P16-C18-S19 -47°", "relative_energy_kj_per_mol": 6.2}
{"conformer": "4", "shape": "N4-C5-C6-N7 152°; C5-C6-N7-C8 -67°; C5-C6-N9-N10 -21°; C14-C15-P16-C17 -131°; C15-P16-C18-S19 -50°; hydrogen bond N4-H···N10 2.04 Å", "relative_energy_kj_per_mol": 7.3}
{"conformer": "5", "shape": "N4-C5-C6-N7 165°; C5-C6-N7-C8 175°; C5-C6-N9-N10 -83°; C14-C15-P16-C17 -128°; C15-P16-C18-S19 -75°", "relative_energy_kj_per_mol": 9.5}

### C#Cc1[nH]c([C@H](NC)n2nccn2)cc1[P@@](C)[C@H](S)C(C)(C)C

{"conformer": "1", "shape": "N4-C5-C6-N7 -33°; C5-C6-N7-C8 175°; C5-C6-N9-N10 75°; C14-C15-P16-C17 5°; C15-P16-C18-S19 -68°", "relative_energy_kj_per_mol": 0.0}
{"conformer": "2", "shape": "N4-C5-C6-N7 63°; C5-C6-N7-C8 167°; C5-C6-N9-N10 -124°; C14-C15-P16-C17 125°; C15-P16-C18-S19 -159°", "relative_energy_kj_per_mol": 4.2}
{"conformer": "3", "shape": "N4-C5-C6-N7 53°; C5-C6-N7-C8 64°; C5-C6-N9-N10 50°; C14-C15-P16-C17 124°; C15-P16-C18-S19 -158°", "relative_energy_kj_per_mol": 7.6}
{"conformer": "4", "shape": "N4-C5-C6-N7 153°; C5-C6-N7-C8 -66°; C5-C6-N9-N10 -26°; C14-C15-P16-C17 0°; C15-P16-C18-S19 -68°; hydrogen bond N4-H···N10 2.05 Å", "relative_energy_kj_per_mol": 8.0}
{"conformer": "5", "shape": "N4-C5-C6-N7 73°; C5-C6-N7-C8 63°; C5-C6-N9-N10 -124°; C14-C15-P16-C17 125°; C15-P16-C18-S19 -158°; hydrogen bond N4-H···N13 2.26 Å", "relative_energy_kj_per_mol": 8.4}